## Enthalpies of isomers (computed, isolated molecules, 298.15 K, ±0.01 eV)

### C12H24ClNO

isomer: ΔH relative to the lowest isomer listed (eV)
- CC[C@@](C)(CCl)[C@@H]1CC[C@@H]([C@@H](O)CN)C1: 0.000
- CC[C@@](C)(CCl)[C@@H]1CC[C@H]([C@H](O)CN)C1: 0.027
- CC[C@@](C)(CCl)[C@@H]1CC[C@@H]([C@H](O)CN)C1: 0.059
- CC[C@@](C)(CCl)[C@@H]1CC[C@H]([C@@H](O)CN)C1: 0.096

### C6H7FO4

- COC(=O)[C@@H](O)/C=C/C(=O)F: 0.000
- COC(=O)[C@@H](O)/C=C\C(=O)F: 0.111